Calculated bond strengths (isolated molecules, 298.15 K, ±2 kJ/mol)

C=CC1CN1C(C)=O

| bond | radicals formed | bond dissociation enthalpy (kJ/mol) |
| --- | --- | --- |
| C-H | [CH]=CC1CN1C(C)=O + hydrogen atom, [H] | 467.1 |
| C-H | C=[C]C1CN1C(C)=O + hydrogen atom, [H] | 458.5 |
| C-C | vinyl radical, [CH]=C + CC(=O)N1[CH]C1 | 452.6 |
| C-H | C=CC1[CH]N1C(C)=O + hydrogen atom, [H] | 439.2 |
| C-H | [CH2]C(=O)N1CC1C=C + hydrogen atom, [H] | 408.8 |
| C-H | C=C[C]1CN1C(C)=O + hydrogen atom, [H] | 396.5 |
| C-C | C=CC1CN1[C]=O + methyl radical, [CH3] | 375.3 |
| C-N | C=CC1C[N]1 + acetyl radical, C[C]=O | 353.9 |

CC(C)c1cccc(NCC2CC2)c1

| bond | radicals formed | bond dissociation enthalpy (kJ/mol) |
| --- | --- | --- |
| C-H | CC(C)c1[c]ccc(NCC2CC2)c1 + hydrogen atom, [H] | 472.8 |
| C-H | CC(C)c1cc[c]c(NCC2CC2)c1 + hydrogen atom, [H] | 472.0 |
| C-H | CC(C)c1c[c]cc(NCC2CC2)c1 + hydrogen atom, [H] | 468.8 |
| C-H | CC(C)c1[c]c(NCC2CC2)ccc1 + hydrogen atom, [H] | 467.6 |
| C-H | CC(C)c1cccc(NCC2[CH]C2)c1 + hydrogen atom, [H] | 456.7 |
| C-H | CC(C)c1cccc(NC[C]2CC2)c1 + hydrogen atom, [H] | 448.5 |
| C-H | [CH2]C(C)c1cccc(NCC2CC2)c1 + hydrogen atom, [H] | 424.7 |
| C-N | CC(C)c1c[c]ccc1 + [NH]CC1CC1 | 420.8 |
| C-C | isopropyl radical, C[CH]C + [c]1cccc(NCC2CC2)c1 | 419.7 |
| C-C | [CH2]Nc1cccc(C(C)C)c1 + [CH]1CC1 | 378.0 |
| C-H | CC(C)c1cccc(N[CH]C2CC2)c1 + hydrogen atom, [H] | 377.4 |
| N-H | CC(C)c1cccc([N]CC2CC2)c1 + hydrogen atom, [H] | 369.9 |
| C-H | C[C](C)c1cccc(NCC2CC2)c1 + hydrogen atom, [H] | 363.7 |
| C-C | methyl radical, [CH3] + C[CH]c1cccc(NCC2CC2)c1 | 320.6 |
| C-N | CC(C)c1cccc([NH])c1 + [CH2]C1CC1 | 295.8 |